## Vibrations, computed (gas phase, harmonic)

### O=C(O)CC[C@@]12CNCS[C@H]1C[C@]2(CO)C(F)(F)F, C11H16F3NO3S

Frequencies (harmonic, cm-1): 26, 45, 65, 75, 97, 129, 135, 165, 178, 192, 209, 217, 254, 265, 286, 295, 312, 357, 371, 380, 397, 433, 445, 464, 500, 511, 544, 574, 600, 608, 628, 643, 656, 686, 722, 742, 782, 818, 842, 890, 900, 927, 944, 964, 992, 1031, 1036, 1072, 1082, 1092, 1119, 1140, 1147, 1159, 1168, 1174, 1187, 1191, 1212, 1228, 1240, 1252, 1279, 1293, 1302, 1316, 1323, 1330, 1345, 1362, 1367, 1384, 1398, 1426, 1457, 1467, 1470, 1498, 1500, 1510, 1532, 1534, 1806, 3036, 3049, 3055, 3064, 3085, 3087, 3089, 3102, 3105, 3112, 3136, 3152, 3158, 3548, 3768, 3863
Zero-point energy: 730 kJ/mol
Entropy at 298.15 K (vibrations below 60 cm^-1 counted as 60): 570.5 J/(mol K)
Rotational constants (GHz): 0.420, 0.307, 0.240

### CS(=O)(=O)C[C@@H](Br)c1ccc(F)cc1, C9H10BrFO2S

Frequencies (harmonic, cm-1): 37, 49, 66, 98, 121, 156, 180, 192, 208, 256, 297, 334, 365, 410, 421, 460, 473, 505, 517, 546, 638, 682, 698, 743, 763, 789, 834, 847, 858, 931, 963, 973, 981, 989, 1034, 1065, 1114, 1156, 1172, 1179, 1204, 1236, 1273, 1289, 1319, 1325, 1354, 1375, 1387, 1447, 1454, 1460, 1462, 1553, 1642, 1658, 3062, 3072, 3130, 3145, 3165, 3182, 3185, 3196, 3219, 3221
Zero-point energy: 467 kJ/mol
Entropy at 298.15 K (vibrations below 60 cm^-1 counted as 60): 498.4 J/(mol K)
Rotational constants (GHz): 0.476, 0.375, 0.237

### CCC/C(O)=C\CN, C6H13NO

Frequencies (harmonic, cm-1): 46, 56, 112, 153, 199, 256, 273, 315, 376, 410, 436, 488, 526, 620, 748, 823, 846, 853, 885, 903, 967, 1039, 1058, 1097, 1109, 1149, 1174, 1220, 1239, 1282, 1296, 1319, 1358, 1379, 1409, 1420, 1455, 1485, 1500, 1506, 1514, 1522, 1651, 1740, 3019, 3029, 3046, 3055, 3063, 3086, 3105, 3118, 3118, 3130, 3497, 3587, 3822
Zero-point energy: 496 kJ/mol
Entropy at 298.15 K (vibrations below 60 cm^-1 counted as 60): 405.7 J/(mol K)
Rotational constants (GHz): 2.393, 1.431, 1.064

### C#C[C@@H]1CCCC[C@@H]1NC(C)=O, C10H15NO

Frequencies (harmonic, cm-1): 39, 53, 71, 90, 121, 142, 215, 248, 295, 338, 347, 385, 420, 457, 462, 525, 599, 608, 635, 652, 659, 671, 792, 818, 863, 898, 917, 959, 975, 999, 1022, 1054, 1060, 1089, 1108, 1131, 1160, 1168, 1233, 1261, 1282, 1287, 1318, 1336, 1340, 1369, 1383, 1390, 1398, 1408, 1411, 1479, 1488, 1492, 1495, 1496, 1508, 1546, 1744, 2162, 3020, 3025, 3033, 3037, 3057, 3062, 3072, 3081, 3085, 3089, 3094, 3136, 3157, 3460, 3634
Zero-point energy: 616 kJ/mol
Entropy at 298.15 K (vibrations below 60 cm^-1 counted as 60): 462.8 J/(mol K)
Rotational constants (GHz): 1.506, 0.629, 0.560